Computed effects of one substituent (gas phase, 298.15 K, from a machine-learned potential, ±0.02 eV):

Bond dissociation enthalpy:

substituent	molecule	product	bond dissociation enthalpy (eV)
carbamoyl	NC(=O)c1cccc(CCO)c1	NC(=O)c1[c]c(CCO)ccc1 + [H]	4.806
isopropyl	CC(C)c1cccc(CCO)c1	CC(C)c1[c]c(CCO)ccc1 + [H]	4.851
benzyl	OCCc1cccc(Cc2ccccc2)c1	OCCc1[c]c(Cc2ccccc2)ccc1 + [H]	4.859
cyclopropyl	OCCc1cccc(C2CC2)c1	OCCc1[c]c(C2CC2)ccc1 + [H]	4.863
H	(2-hydroxyethyl)benzene, OCCc1ccccc1	OCCc1[c]cccc1 + [H]	4.880
methoxymethyl	COCc1cccc(CCO)c1	COCc1[c]c(CCO)ccc1 + [H]	4.883
mercapto	OCCc1cccc(S)c1	OCCc1[c]c(S)ccc1 + [H]	4.894
hydroxymethyl	OCCc1cccc(CO)c1	OCCc1[c]c(CO)ccc1 + [H]	4.911
hydroxy	OCCc1cccc(O)c1	OCCc1[c]c(O)ccc1 + [H]	4.914
bromo	OCCc1cccc(Br)c1	OCCc1[c]c(Br)ccc1 + [H]	4.938
trifluoromethyl	OCCc1cccc(C(F)(F)F)c1	OCCc1[c]c(C(F)(F)F)ccc1 + [H]	4.942
nitro	O=[N+]([O-])c1cccc(CCO)c1	O=[N+]([O-])c1[c]c(CCO)ccc1 + [H]	5.001

substituent,molecule,product,bond dissociation enthalpy (eV)
tert-butyl,CC(=O)c1csc(C(C)(C)C)n1,CC(=O)c1[c]sc(C(C)(C)C)n1 + [H],5.191
ethyl,CCc1nc(C(C)=O)cs1,CCc1nc(C(C)=O)[c]s1 + [H],5.201
acetamido,CC(=O)Nc1nc(C(C)=O)cs1,CC(=O)Nc1nc(C(C)=O)[c]s1 + [H],5.201
acetoxy,CC(=O)Oc1nc(C(C)=O)cs1,CC(=O)Oc1nc(C(C)=O)[c]s1 + [H],5.202
bromo,CC(=O)c1csc(Br)n1,CC(=O)c1[c]sc(Br)n1 + [H],5.204
phenyl,CC(=O)c1csc(-c2ccccc2)n1,CC(=O)c1[c]sc(-c2ccccc2)n1 + [H],5.204
dimethylamino,CC(=O)c1csc(N(C)C)n1,CC(=O)c1[c]sc(N(C)C)n1 + [H],5.205
methoxy,COc1nc(C(C)=O)cs1,COc1nc(C(C)=O)[c]s1 + [H],5.209
nitro,CC(=O)c1csc([N+](=O)[O-])n1,CC(=O)c1[c]sc([N+](=O)[O-])n1 + [H],5.209
hydroxy,CC(=O)c1csc(O)n1,CC(=O)c1[c]sc(O)n1 + [H],5.218
H,CC(=O)c1cscn1,CC(=O)c1[c]scn1 + [H],5.219
fluoro,CC(=O)c1csc(F)n1,CC(=O)c1[c]sc(F)n1 + [H],5.220

Proton affinity:

substituent,molecule,product,proton affinity (eV)
chloromethyl,O=C(O)C(=O)C(=O)CCl,O=C(O)C(=O)C(=[OH+])CCl,7.953
carboxymethyl,O=C(O)CC(=O)C(=O)C(=O)O,O=C(O)CC(=[OH+])C(=O)C(=O)O,8.118
4-cyanophenyl,N#Cc1ccc(C(=O)C(=O)C(=O)O)cc1,N#Cc1ccc(C(=[OH+])C(=O)C(=O)O)cc1,8.345
acetamido,CC(=O)NC(=O)C(=O)C(=O)O,CC(=O)NC(=[OH+])C(=O)C(=O)O,8.487
methylthio,CSC(=O)C(=O)C(=O)O,CSC(=[OH+])C(=O)C(=O)O,8.553
4-methylphenyl,Cc1ccc(C(=O)C(=O)C(=O)O)cc1,Cc1ccc(C(=[OH+])C(=O)C(=O)O)cc1,8.859